**Reaction energies, calculated (isolated molecules, 298.15 K, ±0.04 eV)**

reaction: type; reaction enthalpy (eV)
- COC(=O)c1cc2ccc(F)cc2o1 + ClCl → COC(=O)c1cc2cc(Cl)c(F)cc2o1 + Cl: chlorination of the aromatic ring; -1.121
- COC(=O)c1cc2ccc(F)cc2o1 + O → CO + O=C(O)c1cc2ccc(F)cc2o1: hydrolysis of the C(=O)-O bond; 0.227
- COC(=O)c1cc2ccc(F)cc2o1 + O[N+](=O)[O-] → COC(=O)c1cc2ccc(F)c([N+](=O)[O-])c2o1 + O: nitration of the aromatic ring with nitric acid; -0.805
- COC(=O)c1cc2ccc(F)cc2o1 + ClCl → O=C(OCCl)c1cc2ccc(F)cc2o1 + Cl: chlorination of a saturated carbon; -1.200
- COC(=O)c1cc2ccc(F)cc2o1 + ClCl → COC(=O)c1cc2ccc(F)c(Cl)c2o1 + Cl: chlorination of the aromatic ring; -1.069
- COC(=O)c1cc2ccc(F)cc2o1 + O[N+](=O)[O-] → COC(=O)c1cc2c([N+](=O)[O-])cc(F)cc2o1 + O: nitration of the aromatic ring with nitric acid; -1.213
- COC(=O)c1cc2ccc(F)cc2o1 + C → COC=O + Cc1cc2ccc(F)cc2o1: exchange of groups with methane; 0.202
- CC(C)(CC(N)=O)Cc1ccccc1 + O[N+](=O)[O-] → CC(C)(CC(N)=O)Cc1ccccc1[N+](=O)[O-] + O: nitration of the aromatic ring with nitric acid; -1.249
- CC(C)(CC(N)=O)Cc1ccccc1 + ClCl → CC(C)(Cc1ccccc1)C(Cl)C(N)=O + Cl: chlorination of a saturated carbon; -1.175
- CC(C)(CC(N)=O)Cc1ccccc1 + ClCl → CC(C)(CC(N)=O)Cc1ccccc1Cl + Cl: chlorination of the aromatic ring; -1.287
- CC(C)(CC(N)=O)Cc1ccccc1 + O[N+](=O)[O-] → CC(C)(CC(N)=O)Cc1cccc([N+](=O)[O-])c1 + O: nitration of the aromatic ring with nitric acid; -1.380
- CC(C)(CC(N)=O)Cc1ccccc1 + ClCl → CC(C)(CC(N)=O)Cc1cccc(Cl)c1 + Cl: chlorination of the aromatic ring; -1.303
- CC(C)(CC(N)=O)Cc1ccccc1 + O → CC(C)(CC(=O)O)Cc1ccccc1 + N: hydrolysis of the C(=O)-N bond; 0.042
- CC(C)(CC(N)=O)Cc1ccccc1 + ClCl → CC(C)(CC(N)=O)C(Cl)c1ccccc1 + Cl: chlorination of a saturated carbon; -1.277
- CC(C)(CC(N)=O)Cc1ccccc1 + C → CC(C)CC(N)=O + CCc1ccccc1: exchange of groups with methane; 0.245
- BCc1ccc(N)cc1 + ClCl → BC(Cl)c1ccc(N)cc1 + Cl: chlorination of a saturated carbon; -1.219
- BCc1ccc(N)cc1 + O[N+](=O)[O-] → BCc1ccc(N)c([N+](=O)[O-])c1 + O: nitration of the aromatic ring with nitric acid; -1.380
- BCc1ccc(N)cc1 + C → BC + Cc1ccc(N)cc1: exchange of groups with methane; 0.122
- BCc1ccc(N)cc1 + ClCl → BCc1ccc(N)cc1Cl + Cl: chlorination of the aromatic ring; -1.337
- BCc1ccc(N)cc1 + ClCl → BCc1ccc(N)c(Cl)c1 + Cl: chlorination of the aromatic ring; -1.313